# Computed electron affinities of radicals (gas phase, 298.15 K, ±2 kJ/mol)

radical: anion, electron affinity (kJ/mol)
CC(C)C1CC[N]C1C: CC(C)C1CC[N-]C1C, 70
CC(C)C1CC[N]CC1C#N: CC(C)C1CC[N-]CC1C#N, 140
CC(C)C1CCNC[C]1C#N: CC(C)C1CCNC[C-]1C#N, 146
CC(C)C1CCNC1(CN)S(=O)(=O)c1nsnc1C(Cl)=N[O]: CC(C)C1CCNC1(CN)S(=O)(=O)c1nsnc1C(Cl)=N[O-], 283